Electron affinities of radicals, calculated (isolated molecules, 298.15 K, from a machine-learned potential, ±0.02 eV)

radical: anion | electron affinity (eV)
C=CC1CC[C](c2ccco2)C1=O: C=CC1CC[C-](c2ccco2)C1=O | 1.898
C=C[C]1CCC(c2ccco2)C1=O: C=C[C-]1CCC(c2ccco2)C1=O | 2.037